Computed heats of reaction (isolated molecules, 298.15 K, from a machine-learned potential, ±3 kJ/mol)

reaction: type, ΔH (kJ/mol), Gibbs energy of reaction (kJ/mol), log10 K
- C#CN(S)C(=O)NC + O (water) ⇌ C#CN(S)C(=O)O + CN (methylamine): reverse of the condensation of the acid with methylamine, 45.0, 44.2, -7.7
- C=CN(S)C(=O)O ⇌ C#CN(S)C(=O)O + [H][H] (hydrogen): reverse of the hydrogenation of the C#C bond to C=C, 221.1, 182.1, -31.9
- C=C(C)N(C(=O)OC)N(C)C + O (water) ⇌ C=C(C)N(C(=O)O)N(C)C + CO (methanol): reverse of the esterification with methanol, 18.4, 13.9, -2.4
- CN(C)N(C(=O)O)C(C)(C)Br ⇌ C=C(C)N(C(=O)O)N(C)C + Br (hydrogen bromide): reverse of the addition of hydrogen bromide to the C=C bond, 71.0, 23.4, -4.1
- C=C(C)N(Cc1ccccc1)C(=O)NC + O (water) ⇌ C=C(C)N(Cc1ccccc1)C(=O)O + CN (methylamine): reverse of the condensation of the acid with methylamine, 22.7, 20.7, -3.6
- C=C(CCl)N(Cc1ccccc1)C(=O)O + Cl (hydrogen chloride) ⇌ C=C(C)N(Cc1ccccc1)C(=O)O + ClCl (chlorine): reverse of the chlorination of a saturated carbon, 115.2, 111.9, -19.6